## Computed electron affinities of radicals (isolated molecules, 298.15 K, ±0.02 eV)

radical,anion,electron affinity (eV)
[CH2]C(=O)OCC(C)CF,[CH2-]C(=O)OCC(C)CF,1.905
C=CCC#C[CH]C(=O)O,C=CCC#C[CH-]C(=O)O,2.025
[S]C1CCC(c2ccco2)C1,[S-]C1CCC(c2ccco2)C1,2.247
[O]Cc1cnccc1Cc1ccccc1,[O-]Cc1cnccc1Cc1ccccc1,2.564
Cc1ccnc([O])c1F,Cc1ccnc([O-])c1F,2.802
O=C(O)[CH]C(F)(F)F,O=C(O)[CH-]C(F)(F)F,2.829
C#CN(C(=O)[N]c1ccccc1)c1ccoc1,C#CN(C(=O)[N-]c1ccccc1)c1ccoc1,3.101
[C]#CN(C(=O)Nc1ccccc1)c1ccoc1,[C-]#CN(C(=O)Nc1ccccc1)c1ccoc1,3.284
CN(C)c1cnccc1CC[N]C(=O)c1nnsn1,CN(C)c1cnccc1CC[N-]C(=O)c1nnsn1,3.350
C=CCC#CCC([O])=O,C=CCC#CCC(=O)[O-],3.670
[O]C(O)(O)CB(O)O,[O-]C(O)(O)CB(O)O,3.742
[O]B(O)CC(O)(O)O,[O-]B(O)CC(O)(O)O,3.939
[O]C(=O)CC(F)(F)F,O=C([O-])CC(F)(F)F,3.946